# Electron affinities of radicals (computed, gas phase, 298.15 K, ±2 kJ/mol)

radical: anion | electron affinity (kJ/mol)
- [NH]CC1CC(N)OC1=O: [NH-]CC1CC(N)OC1=O | 160
- NC[C]1CC(N)OC1=O: NC[C-]1CC(N)OC1=O | 175